Conformers, computed (isolated molecules, atoms numbered as in the SMILES, hydrogens last, ±0.004 eV)

C1CC[C@H]2OCCCC[C@H]2NC1

| conformer | shape | ΔE (eV) |
| --- | --- | --- |
| 1 | differs in other angles | 0.000 |
| 2 | differs in other angles | 0.026 |
| 3 | differs in other angles | 0.085 |
| 4 | differs in other angles | 0.116 |
| 5 | differs in other angles | 0.173 |

C1CC[C@H]2OCCCC[C@@H]2NC1

| conformer | shape | ΔE (eV) |
| --- | --- | --- |
| 1 | differs in other angles | 0.000 |
| 2 | differs in other angles | 0.032 |
| 3 | differs in other angles | 0.136 |
| 4 | differs in other angles | 0.149 |
| 5 | differs in other angles | 0.259 |